## Computed isomers (isolated molecules, 298.15 K)

### C15H15N3O4S2 (±0.015 eV)

| isomer | ΔH relative to the lowest isomer listed (eV) |
| --- | --- |
| O=C[C@@H]1C[C@H]2SCC[C@]2(S(=O)(=O)c2nccc3ncncc23)CO1 | 0.329 |
| O=C[C@@H]1C[C@@H]2SCC[C@@]2(S(=O)(=O)c2nccc3ncncc23)CO1 | 0.281 |
| O=C[C@@H]1C[C@H]2SCC[C@@]2(S(=O)(=O)c2nccc3ncncc23)CO1 | 0.004 |
| O=C[C@@H]1C[C@@H]2SCC[C@]2(S(=O)(=O)c2nccc3ncncc23)CO1 | 0.000 |

### C14H17NO2 (±0.012 eV)

| isomer | ΔH relative to the lowest isomer listed (eV) |
| --- | --- |
| O=C(O[C@@H]1C[C@H]2CCN[C@@H]2C1)c1ccccc1 | 0.481 |
| O=C(O[C@@H]1C[C@@H]2CCN[C@H]2C1)c1ccccc1 | 0.473 |
| O=C(O[C@@H]1C[C@@H]2CCN[C@@H]2C1)c1ccccc1 | 0.042 |
| O=C(O[C@@H]1C[C@H]2CCN[C@H]2C1)c1ccccc1 | 0.000 |

### C10H10N2S (±0.02 eV)

| isomer | ΔH relative to the lowest isomer listed (eV) |
| --- | --- |
| CSc1cccc2nnc(C)cc12 | 0.303 |
| c1ccc(CNc2cncs2)cc1 | 0.000 |

### C13H15N3O (±0.03 eV)

| isomer | ΔH relative to the lowest isomer listed (eV) |
| --- | --- |
| OCCc1cnc(CCc2ccccn2)cn1 | 0.865 |
| O=C(c1cccc2cn[nH]c12)[C@@H]1CCCCN1 | 0.822 |
| CN(C)c1nc(CO)cc(-c2ccccc2)n1 | 0.525 |
| CC(=O)Nc1ccc2ccc(N(C)C)cc2n1 | 0.009 |
| CC(=O)Nc1ccc2ccc(N(C)C)nc2c1 | 0.000 |

### C13H20N4O3S (±0.013 eV)

| isomer | ΔH relative to the lowest isomer listed (eV) |
| --- | --- |
| CC(=O)N[C@@]12OCCC[C@@]1([C@@H](C)c1nnco1)CNCS2 | 0.196 |
| CC(=O)N[C@@]12OCCC[C@@]1([C@H](C)c1nnco1)CNCS2 | 0.176 |
| CC(=O)N[C@@]12OCCC[C@]1([C@H](C)c1nnco1)CNCS2 | 0.018 |
| CC(=O)N[C@@]12OCCC[C@]1([C@@H](C)c1nnco1)CNCS2 | 0.000 |

### C13H23N (±0.01 eV)

| isomer | ΔH relative to the lowest isomer listed (eV) |
| --- | --- |
| C1C[C@@H]2CCC[C@@H]3CCN[C@@H]3C[C@H]2C1 | 0.121 |
| C1C[C@@H]2CCC[C@@H]3CCN[C@@H]3C[C@@H]2C1 | 0.098 |
| C1C[C@@H]2CCC[C@H]3CCN[C@@H]3C[C@@H]2C1 | 0.095 |
| C1C[C@@H]2CCC[C@@H]3CCN[C@H]3C[C@H]2C1 | 0.000 |

### C8H13NO (±0.009 eV)

| isomer | ΔH relative to the lowest isomer listed (eV) |
| --- | --- |
| N/C=C/[C@@H](C=O)C1CCC1 | 0.100 |
| N/C=C\[C@@H](C=O)C1CCC1 | 0.000 |

### C4H5ClF3NO3 (±0.02 eV)

| isomer | ΔH relative to the lowest isomer listed (eV) |
| --- | --- |
| O=[N+]([O-])[C@@H](Cl)CCOC(F)(F)F | 1.804 |
| O=[N+]([O-])CC[C@@H](Cl)OC(F)(F)F | 1.631 |
| O=C(O)[C@@H](CCl)NOC(F)(F)F | 0.000 |